Electron affinities of radicals, computed (gas phase, 298.15 K, ±3 kJ/mol):

radical: anion, electron affinity (kJ/mol)
O=[N+]([O-])c1cccc([N]CCc2ccccc2)c1: O=[N+]([O-])c1cccc([N-]CCc2ccccc2)c1, 225